## Computed conformers (gas phase, atoms numbered as in the SMILES, hydrogens last, machine-learned potential, ±0.4 kJ/mol)

### CC(C)COCO

conformer  shape                                                                    relative energy (kJ/mol)
1          C1-C2-C4-O5 63°; C2-C4-O5-C6 -179°; C4-O5-C6-O7 70°; O5-C6-O7-H19 64°    0.00
2          C1-C2-C4-O5 63°; C2-C4-O5-C6 -179°; C4-O5-C6-O7 69°; O5-C6-O7-H19 65°    1.31
3          C1-C2-C4-O5 179°; C2-C4-O5-C6 97°; C4-O5-C6-O7 -69°; O5-C6-O7-H19 -64°   4.70
4          C1-C2-C4-O5 -175°; C2-C4-O5-C6 175°; C4-O5-C6-O7 71°; O5-C6-O7-H19 -83°  7.61
5          C1-C2-C4-O5 -61°; C2-C4-O5-C6 173°; C4-O5-C6-O7 71°; O5-C6-O7-H19 -84°   8.90

### CNc1cnnnc1C(C)(C)CC(F)F

conformer  shape                                                                        relative energy (kJ/mol)
1          C1-N2-C3-C4 10°; N7-C8-C9-C10 110°; C8-C9-C12-C13 -67°; C9-C12-C13-F14 176°  0.00
2          C1-N2-C3-C4 -16°; N7-C8-C9-C10 -2°; C8-C9-C12-C13 -45°; C9-C12-C13-F14 81°   0.66
3          C1-N2-C3-C4 -5°; N7-C8-C9-C10 -4°; C8-C9-C12-C13 -142°; C9-C12-C13-F14 73°   1.87
4          C1-N2-C3-C4 11°; N7-C8-C9-C10 27°; C8-C9-C12-C13 -52°; C9-C12-C13-F14 178°   3.23
5          C1-N2-C3-C4 8°; N7-C8-C9-C10 2°; C8-C9-C12-C13 -59°; C9-C12-C13-F14 -173°    3.74

### COCc1cc(CF)on1

conformer  shape                                                 relative energy (kJ/mol)
1          C1-O2-C3-C4 -69°; O2-C3-C4-C5 -51°; C5-C6-C7-F8 100°  0.00
2          C1-O2-C3-C4 -70°; O2-C3-C4-C5 -55°; C5-C6-C7-F8 -1°   0.39
3          C1-O2-C3-C4 180°; O2-C3-C4-C5 42°; C5-C6-C7-F8 1°     2.97
4          C1-O2-C3-C4 -70°; O2-C3-C4-C5 81°; C5-C6-C7-F8 4°     8.81
5          C1-O2-C3-C4 70°; O2-C3-C4-C5 -81°; C5-C6-C7-F8 100°   9.33

### NS(=O)(=O)c1nc2cnncc2o1

conformer  shape                                relative energy (kJ/mol)
1          H14-N1-S2-O3 -179°; N1-S2-C5-N6 6°   0.00
2          H14-N1-S2-O3 42°; N1-S2-C5-N6 -180°  12.88
3          H14-N1-S2-O3 138°; N1-S2-C5-N6 176°  13.61

### CCc1ccccc1[Si](C)(C)C

conformer  shape                                 relative energy (kJ/mol)
1          C1-C2-C3-C4 -77°; C7-C8-Si9-C10 125°  0.00
2          C1-C2-C3-C4 -14°; C7-C8-Si9-C10 107°  4.96
3          C1-C2-C3-C4 99°; C7-C8-Si9-C10 159°   5.78